Deprotonation enthalpies (computed, isolated molecules, 298.15 K, ±0.5 kcal/mol):

**CN(CC#N)C(=O)CC(C)(C)C**

ion formed                  atom  deprotonation enthalpy (kcal/mol)
CN([CH-]C#N)C(=O)CC(C)(C)C  C     356.0
CN(CC#N)C(=O)[CH-]C(C)(C)C  C     359.7

**CN(CC#N)C(=O)CC1CO1**

ion formed               atom  deprotonation enthalpy (kcal/mol)
CN([CH-]C#N)C(=O)CC1CO1  C     354.4
CN(CC#N)C(=O)[CH-]C1CO1  C     354.5

**CN(CC#N)C(=O)CCN**

ion formed            atom  deprotonation enthalpy (kcal/mol)
CN([CH-]C#N)C(=O)CCN  C     357.0
CN(CC#N)C(=O)[CH-]CN  C     362.3
CN(CC#N)C(=O)CC[NH-]  N     386.6

**CN(CC#N)C(=O)CCO**

ion formed            atom  deprotonation enthalpy (kcal/mol)
CN([CH-]C#N)C(=O)CCO  C     352.3
CN(CC#N)C(=O)CC[O-]   O     355.0
CN(CC#N)C(=O)[CH-]CO  C     356.8